Conformers, computed (gas phase, atoms numbered as in the SMILES, hydrogens last, from a machine-learned potential, ±0.1 kcal/mol)

**FC(F)(F)[C@@]1(CCc2csnn2)NCC[C@@H]2CCC[C@@H]21**

conformer  shape                                                                                                                                                    relative energy (kcal/mol)
1          F1-C2-C5-C6 -175°; C2-C5-C6-C7 -63°; C5-C6-C7-C8 -166°; C6-C7-C8-C9 -112°; C2 on C5 axial; C6 on C5 equatorial; C17 on C16 equatorial; C19 on C20 axial  0.00
2          F1-C2-C5-C6 -75°; C2-C5-C6-C7 52°; C5-C6-C7-C8 67°; C6-C7-C8-C9 -116°; C2 on C5 axial; C6 on C5 equatorial; C17 on C16 equatorial; C19 on C20 axial      0.57
3          F1-C2-C5-C6 -170°; C2-C5-C6-C7 -49°; C5-C6-C7-C8 -68°; C6-C7-C8-C9 108°; C2 on C5 axial; C6 on C5 equatorial; C17 on C16 equatorial; C19 on C20 axial    0.67
4          F1-C2-C5-C6 168°; C2-C5-C6-C7 54°; C5-C6-C7-C8 63°; C6-C7-C8-C9 -126°; C2 on C5 axial; C6 on C5 equatorial; C17 on C16 equatorial; C19 on C20 axial      0.97
5          F1-C2-C5-C6 51°; C2-C5-C6-C7 58°; C5-C6-C7-C8 164°; C6-C7-C8-C9 114°; C2 on C5 axial; C6 on C5 equatorial; C17 on C16 equatorial; C19 on C20 axial       1.50

**FC(F)(F)[C@@]1(CCc2csnn2)NCC[C@@H]2CCC[C@H]21**

conformer  shape                                                                                                                                                       relative energy (kcal/mol)
1          F1-C2-C5-C6 -64°; C2-C5-C6-C7 -175°; C5-C6-C7-C8 90°; C6-C7-C8-C9 62°; C2 on C5 axial; C6 on C5 equatorial; C17 on C16 equatorial; C19 on C20 equatorial    0.00
2          F1-C2-C5-C6 -64°; C2-C5-C6-C7 -171°; C5-C6-C7-C8 -59°; C6-C7-C8-C9 -75°; C2 on C5 axial; C6 on C5 equatorial; C17 on C16 equatorial; C19 on C20 equatorial  0.83
3          F1-C2-C5-C6 -76°; C2-C5-C6-C7 58°; C5-C6-C7-C8 173°; C6-C7-C8-C9 108°; C2 on C5 axial; C6 on C5 equatorial; C17 on C16 equatorial; C19 on C20 equatorial    0.84
4          F1-C2-C5-C6 -70°; C2-C5-C6-C7 167°; C5-C6-C7-C8 -87°; C6-C7-C8-C9 120°; C2 on C5 axial; C6 on C5 equatorial; C17 on C16 equatorial; C19 on C20 equatorial   1.13
5          F1-C2-C5-C6 43°; C2-C5-C6-C7 58°; C5-C6-C7-C8 172°; C6-C7-C8-C9 49°; C2 on C5 axial; C6 on C5 equatorial; C17 on C16 equatorial; C19 on C20 equatorial      1.80

**FC(F)(F)[C@@]1(CCc2csnn2)NCC[C@H]2CCC[C@@H]21**

conformer  shape                                                                                                                                                                                    relative energy (kcal/mol)
1          F1-C2-C5-C6 45°; C2-C5-C6-C7 53°; C5-C6-C7-C8 65°; C6-C7-C8-C9 -121°; C2 on C5 equatorial; C6 on C5 axial; C17 on C16 equatorial; C19 on C20 equatorial                                  0.00
2          F1-C2-C5-C6 48°; C2-C5-C6-C7 70°; C5-C6-C7-C8 172°; C6-C7-C8-C9 108°; C2 on C5 equatorial; C6 on C5 axial; C17 on C16 equatorial; C19 on C20 equatorial                                  0.22
3          F1-C2-C5-C6 48°; C2-C5-C6-C7 69°; C5-C6-C7-C8 78°; C6-C7-C8-C9 82°; C2 on C5 equatorial; C6 on C5 axial; C17 on C16 equatorial; C19 on C20 equatorial; hydrogen bond N13-H···N12 2.24 Å  0.81
4          F1-C2-C5-C6 46°; C2-C5-C6-C7 61°; C5-C6-C7-C8 -97°; C6-C7-C8-C9 123°; C2 on C5 equatorial; C6 on C5 axial; C17 on C16 equatorial; C19 on C20 equatorial                                  2.73

**C=C/C=C\[C@@H](C=O)C(=O)O**

conformer  shape                                                                                                                       relative energy (kcal/mol)
1          C1-C2-C3-C4 178°; C3-C4-C5-C6 81°; C4-C5-C6-O7 -110°; C4-C5-C8-O9 -45°; C5-C8-O10-H18 178°                                  0.00
2          C1-C2-C3-C4 -179°; C3-C4-C5-C6 86°; C4-C5-C6-O7 121°; C4-C5-C8-O9 -24°; C5-C8-O10-H18 176°                                  0.09
3          C1-C2-C3-C4 -178°; C3-C4-C5-C6 112°; C4-C5-C6-O7 95°; C4-C5-C8-O9 87°; C5-C8-O10-H18 -11°; hydrogen bond O10-H···O7 1.78 Å  1.44
4          C1-C2-C3-C4 179°; C3-C4-C5-C6 -69°; C4-C5-C6-O7 -112°; C4-C5-C8-O9 -113°; C5-C8-O10-H18 -180°                               1.55
5          C1-C2-C3-C4 177°; C3-C4-C5-C6 -54°; C4-C5-C6-O7 128°; C4-C5-C8-O9 -32°; C5-C8-O10-H18 175°                                  1.79

**C=CCNS(=O)(=O)COC(C)=O**

conformer  shape                                                                                                                        relative energy (kcal/mol)
1          C1-C2-C3-N4 124°; C2-C3-N4-S5 -79°; C3-N4-S5-O6 -170°; N4-S5-C8-O9 98°; S5-C8-O9-C10 -71°; hydrogen bond N4-H···O12 2.21 Å   0.00
2          C1-C2-C3-N4 117°; C2-C3-N4-S5 86°; C3-N4-S5-O6 -10°; N4-S5-C8-O9 -64°; S5-C8-O9-C10 -104°                                    1.55
3          C1-C2-C3-N4 6°; C2-C3-N4-S5 -161°; C3-N4-S5-O6 -160°; N4-S5-C8-O9 -143°; S5-C8-O9-C10 85°                                    1.95
4          C1-C2-C3-N4 -120°; C2-C3-N4-S5 -178°; C3-N4-S5-O6 -45°; N4-S5-C8-O9 94°; S5-C8-O9-C10 -73°; hydrogen bond N4-H···O12 2.22 Å  2.00
5          C1-C2-C3-N4 -7°; C2-C3-N4-S5 162°; C3-N4-S5-O6 -48°; N4-S5-C8-O9 56°; S5-C8-O9-C10 176°                                      2.35

**C=C[C@@H](O)C(=O)CCC(C)=O**

conformer  shape                                                                                                                       relative energy (kcal/mol)
1          C1-C2-C3-O4 -8°; C2-C3-O4-H16 127°; C2-C3-C5-O6 -126°; C3-C5-C7-C8 150°; C5-C7-C8-C9 -63°; hydrogen bond O4-H···O6 1.99 Å   0.00
2          C1-C2-C3-O4 -7°; C2-C3-O4-H16 166°; C2-C3-C5-O6 92°; C3-C5-C7-C8 -132°; C5-C7-C8-C9 63°; hydrogen bond O4-H···O11 1.99 Å    0.17
3          C1-C2-C3-O4 119°; C2-C3-O4-H16 118°; C2-C3-C5-O6 -117°; C3-C5-C7-C8 -161°; C5-C7-C8-C9 64°; hydrogen bond O4-H···O6 1.98 Å  0.38
4          C1-C2-C3-O4 -2°; C2-C3-O4-H16 105°; C2-C3-C5-O6 -108°; C3-C5-C7-C8 -159°; C5-C7-C8-C9 67°; hydrogen bond O4-H···O6 2.03 Å   0.88
5          C1-C2-C3-O4 138°; C2-C3-O4-H16 162°; C2-C3-C5-O6 100°; C3-C5-C7-C8 -135°; C5-C7-C8-C9 63°; hydrogen bond O4-H···O11 2.00 Å  1.53